Isomers, calculated (isolated molecules, 298.15 K):

**C18H21FN2O3 (±0.3 kcal/mol)**

{"isomer": "COc1ncoc1C(=O)C[C@@H]1CCC[C@H]1[C@H](C)c1ncccc1F", "enthalpy_above_the_lowest_of_these_kcal_per_mol": 0.0}
{"isomer": "COc1ncoc1C(=O)C[C@@H]1CCC[C@H]1[C@@H](C)c1ncccc1F", "enthalpy_above_the_lowest_of_these_kcal_per_mol": 1.4}
{"isomer": "COc1ncoc1C(=O)C[C@@H]1CCC[C@@H]1[C@H](C)c1ncccc1F", "enthalpy_above_the_lowest_of_these_kcal_per_mol": 2.1}
{"isomer": "COc1ncoc1C(=O)C[C@@H]1CCC[C@@H]1[C@@H](C)c1ncccc1F", "enthalpy_above_the_lowest_of_these_kcal_per_mol": 3.4}

**C15H18O (±0.3 kcal/mol)**

{"isomer": "C=CC/C=C/[C@@H]1C[C@@H]1c1ccc(OC)cc1", "enthalpy_above_the_lowest_of_these_kcal_per_mol": 0.0}
{"isomer": "C=CC/C=C/[C@@H]1C[C@H]1c1ccc(OC)cc1", "enthalpy_above_the_lowest_of_these_kcal_per_mol": 0.1}
{"isomer": "C=CC/C=C\\[C@@H]1C[C@@H]1c1ccc(OC)cc1", "enthalpy_above_the_lowest_of_these_kcal_per_mol": 1.0}
{"isomer": "C=CC/C=C\\[C@@H]1C[C@H]1c1ccc(OC)cc1", "enthalpy_above_the_lowest_of_these_kcal_per_mol": 1.1}

**C12H15ClN2O3S (±0.3 kcal/mol)**

{"isomer": "O=C(CCl)Nc1ccccc1O[C@@H]1SCC[C@@H]1NO", "enthalpy_above_the_lowest_of_these_kcal_per_mol": 0.0}
{"isomer": "O=C(CCl)Nc1ccccc1O[C@@H]1SCC[C@H]1NO", "enthalpy_above_the_lowest_of_these_kcal_per_mol": 1.1}

**C19H29NOS (±0.9 kcal/mol)**

{"isomer": "O[C@@H](c1ccccc1)[C@@]1(CCCC2CCCCC2)CNCS1", "enthalpy_above_the_lowest_of_these_kcal_per_mol": 0.0}
{"isomer": "CC[C@@H]1NCC[C@@H]2CC[C@](S)([C@@H](C)c3ccccc3)C[C@H]2O1", "enthalpy_above_the_lowest_of_these_kcal_per_mol": 0.1}
{"isomer": "c1ccc(NC[C@@H]2CCCC[C@@H]2OC[C@@H]2CCCCS2)cc1", "enthalpy_above_the_lowest_of_these_kcal_per_mol": 3.6}
{"isomer": "C[C@@H](c1cccc2c1CCCS2)[C@H]1CCCCCN(CO)C1", "enthalpy_above_the_lowest_of_these_kcal_per_mol": 10.4}
{"isomer": "CCOc1cccc(CS[C@@H]2CCCC[C@H]3CCN[C@H]3C2)c1", "enthalpy_above_the_lowest_of_these_kcal_per_mol": 11.6}
{"isomer": "CC(C)(C)[C@@]12CC[C@@H](Oc3ccccc3)[C@@H]1SCCC[C@H]2N", "enthalpy_above_the_lowest_of_these_kcal_per_mol": 12.5}

**C9H16S (±0.2 kcal/mol)**

{"isomer": "C1C[C@@H]2CCSCC[C@H]2C1", "enthalpy_above_the_lowest_of_these_kcal_per_mol": 0.0}
{"isomer": "C1C[C@@H]2CCSCC[C@@H]2C1", "enthalpy_above_the_lowest_of_these_kcal_per_mol": 2.0}

**C13H13NO (±0.2 kcal/mol)**

{"isomer": "CC#C[C@@H]1CC[C@H](c2ccncc2)C1=O", "enthalpy_above_the_lowest_of_these_kcal_per_mol": 0.0}
{"isomer": "CC#C[C@@H]1CC[C@@H](c2ccncc2)C1=O", "enthalpy_above_the_lowest_of_these_kcal_per_mol": 0.5}